**Tautomeric equilibria (computed, isolated molecules, 298.15 K, from a machine-learned potential, ±1.7 kJ/mol)**

tautomer A: tautomer B, ΔH (A to B) (kJ/mol), ΔG (A to B) (kJ/mol)
O=Cc1ccc(S)o1: OC=C1C=CC(=S)O1, 13, 17
O=Cc1ccc(S)o1: O=CC1=CCC(=S)O1, 32, 33
O=Cc1ccc(S)o1: O=CC1C=CC(=S)O1, 25, 25
O=CCNC(=O)NCO: OC=CN=C(O)NCO, 87, 89
O=CCNC(=O)NCO: O=CCNC(O)=NCO, 66, 67
O=CCNC(=O)NCO: O=C(NC=CO)NCO, 20, 23
O=CCNC(=O)NCO: O=CCN=C(O)NCO, 66, 68